Conformers, computed (gas phase, atoms numbered as in the SMILES, hydrogens last, ±0.4 kJ/mol):

N#CCC(=O)c1nnncc1NN:

conformer: shape | ΔE (kJ/mol)
- 1: C2-C3-C4-O5 0°; C3-C4-C6-N7 0°; C10-C11-N12-N13 0°; C11-N12-N13-H18 121°; hydrogen bond N12-H···O5 1.95 Å | 0.00
- 2: C2-C3-C4-O5 -98°; C3-C4-C6-N7 6°; C10-C11-N12-N13 -2°; C11-N12-N13-H18 123°; hydrogen bond N12-H···O5 1.95 Å | 4.74
- 3: C2-C3-C4-O5 2°; C3-C4-C6-N7 0°; C10-C11-N12-N13 0°; C11-N12-N13-H18 -60°; hydrogen bond N12-H···O5 1.98 Å | 7.11
- 4: C2-C3-C4-O5 105°; C3-C4-C6-N7 -6°; C10-C11-N12-N13 2°; C11-N12-N13-H18 -61°; hydrogen bond N12-H···O5 1.99 Å | 10.89

N#CC[C@H](S)O[C@](N)(CN)Oc1nn(C#N)cc1C=O:

- 1: C2-C3-C4-S5 -64°; C3-C4-S5-H24 67°; C3-C4-O6-C7 -132°; C4-O6-C7-N8 47°; O6-C7-N8-H25 69°; hydrogen bond N8-H···N13 2.19 Å | 0.00
- 2: C2-C3-C4-S5 71°; C3-C4-S5-H24 171°; C3-C4-O6-C7 -98°; C4-O6-C7-N8 30°; O6-C7-N8-H25 -161°; hydrogen bond N8-H···N10 2.27 Å; hydrogen bond N8-H···N13 2.16 Å | 0.36
- 3: C2-C3-C4-S5 -173°; C3-C4-S5-H24 -54°; C3-C4-O6-C7 -133°; C4-O6-C7-N8 -166°; O6-C7-N8-H25 177° | 1.26
- 4: C2-C3-C4-S5 -177°; C3-C4-S5-H24 -59°; C3-C4-O6-C7 -166°; C4-O6-C7-N8 -89°; O6-C7-N8-H25 -176° | 3.07
- 5: C2-C3-C4-S5 69°; C3-C4-S5-H24 68°; C3-C4-O6-C7 -103°; C4-O6-C7-N8 -58°; O6-C7-N8-H25 172°; hydrogen bond N8-H···N13 2.29 Å | 16.56

N#CC[C@H](S)O[C@@](N)(CN)Oc1nn(C#N)cc1C=O:

- 1: C2-C3-C4-S5 178°; C3-C4-S5-H24 168°; C3-C4-O6-C7 -134°; C4-O6-C7-N8 59°; O6-C7-N8-H25 169°; hydrogen bond N8-H···N13 2.28 Å | 0.00
- 2: C2-C3-C4-S5 -60°; C3-C4-S5-H24 -54°; C3-C4-O6-C7 -141°; C4-O6-C7-N8 169°; O6-C7-N8-H25 141°; hydrogen bond N8-H···N10 2.21 Å; hydrogen bond N10-H···O20 2.28 Å | 9.11
- 3: C2-C3-C4-S5 -64°; C3-C4-S5-H24 67°; C3-C4-O6-C7 -138°; C4-O6-C7-N8 -36°; O6-C7-N8-H25 -70° | 14.74
- 4: C2-C3-C4-S5 -68°; C3-C4-S5-H24 81°; C3-C4-O6-C7 -138°; C4-O6-C7-N8 175°; O6-C7-N8-H25 -53° | 18.20
- 5: C2-C3-C4-S5 178°; C3-C4-S5-H24 170°; C3-C4-O6-C7 -132°; C4-O6-C7-N8 53°; O6-C7-N8-H25 174° | 19.49

N#CC[C@H]1CCCCN1:

- 1: C2-C3-C4-C5 179°; C3 on C4 equatorial | 0.00
- 2: C2-C3-C4-C5 -63°; C3 on C4 equatorial | 3.85
- 3: C2-C3-C4-C5 60°; C3 on C4 equatorial | 6.66
- 4: C2-C3-C4-C5 172°; C3 on C4 equatorial | 11.47
- 5: C2-C3-C4-C5 178° | 27.60